## Heats of reaction, computed (gas phase, 298.15 K, machine-learned potential, ±0.6 kcal/mol)

{"reaction": "CSc1cnc(C)cn1 + nitric acid (O[N+](=O)[O-]) → CSc1cnc(C)c([N+](=O)[O-])n1 + water (O)", "type": "nitration of the aromatic ring with nitric acid", "reaction_enthalpy_kcal_per_mol": -26.2}
{"reaction": "CSc1cnc(C)cn1 + hydrogen peroxide (OO) → Cc1cnc(S(C)=O)cn1 + water (O)", "type": "oxidation of the sulfur atom with hydrogen peroxide", "reaction_enthalpy_kcal_per_mol": -47.7}
{"reaction": "CSc1cnc(F)cn1 + hydrogen peroxide (OO) → CS(=O)c1cnc(F)cn1 + water (O)", "type": "oxidation of the sulfur atom with hydrogen peroxide", "reaction_enthalpy_kcal_per_mol": -47.8}
{"reaction": "CSc1cnc(F)cn1 + chlorine (ClCl) → CSc1ncc(F)nc1Cl + hydrogen chloride (Cl)", "type": "chlorination of the aromatic ring", "reaction_enthalpy_kcal_per_mol": -29.6}
{"reaction": "CSc1cnc(N)cn1 + hydrogen peroxide (OO) → CS(=O)c1cnc(N)cn1 + water (O)", "type": "oxidation of the sulfur atom with hydrogen peroxide", "reaction_enthalpy_kcal_per_mol": -49.6}
{"reaction": "CSc1cnc(N)cn1 + chlorine (ClCl) → CSc1cnc(N)c(Cl)n1 + hydrogen chloride (Cl)", "type": "chlorination of the aromatic ring", "reaction_enthalpy_kcal_per_mol": -31.8}